## Proton affinities, computed (isolated molecules, 298.15 K, ±0.02 eV)

### C1COCCCSC1

| ion formed | atom | proton affinity (eV) |
| --- | --- | --- |
| C1COCCC[SH+]C1 | S | 9.084 |
| C1C[OH+]CCCSC1 | O | 8.506 |

### C1COCCOC1

| ion formed | atom | proton affinity (eV) |
| --- | --- | --- |
| C1COCC[OH+]C1 | O | 8.544 |

### C1COCNC2CCCC2C1

| ion formed | atom | proton affinity (eV) |
| --- | --- | --- |
| C1COC[NH2+]C2CCCC2C1 | N | 9.845 |

### C1COOC2CCCC2C1

| ion formed | atom | proton affinity (eV) |
| --- | --- | --- |
| C1CO[OH+]C2CCCC2C1 | O | 8.326 |
| C1C[OH+]OC2CCCC2C1 | O | 8.269 |

### C1COc2n[nH]nc2C1

| ion formed | atom | proton affinity (eV) |
| --- | --- | --- |
| C1COc2[nH+][nH]nc2C1 | N | 9.080 |
| C1COc2n[nH][nH+]c2C1 | N | 8.931 |
| C1C[OH+]c2n[nH]nc2C1 | O | 7.874 |

### C1COc2onnc2C1

| ion formed | atom | proton affinity (eV) |
| --- | --- | --- |
| C1COc2on[nH+]c2C1 | N | 8.728 |
| C1COc2o[nH+]nc2C1 | N | 8.641 |

### C1CSC2CCC2C1

| ion formed | atom | proton affinity (eV) |
| --- | --- | --- |
| C1C[SH+]C2CCC2C1 | S | 8.988 |

### C1CSC2CCCC2C1

| ion formed | atom | proton affinity (eV) |
| --- | --- | --- |
| C1C[SH+]C2CCCC2C1 | S | 9.021 |

### C1CSC2CCOC2C1

| ion formed | atom | proton affinity (eV) |
| --- | --- | --- |
| C1C[SH+]C2CCOC2C1 | S | 8.883 |
| C1CSC2CC[OH+]C2C1 | O | 8.665 |

### C1CSC2CCSC2C1

| ion formed | atom | proton affinity (eV) |
| --- | --- | --- |
| C1C[SH+]C2CCSC2C1 | S | 8.966 |
| C1CSC2CC[SH+]C2C1 | S | 8.869 |

### C1CSC2NCNC2C1

| ion formed | atom | proton affinity (eV) |
| --- | --- | --- |
| C1CSC2NC[NH2+]C2C1 | N | 9.811 |
| C1CSC2[NH2+]CNC2C1 | N | 9.761 |
| C1C[SH+]C2NCNC2C1 | S | 9.046 |

### C1CSC2NCOC2C1

| ion formed | atom | proton affinity (eV) |
| --- | --- | --- |
| C1CSC2[NH2+]COC2C1 | N | 9.519 |
| C1C[SH+]C2NCOC2C1 | S | 8.920 |